Relaxed molecules, computed positions (Å). Atoms in the order of the SMILES, hydrogens last

# C=CC/C=C\[C@H](OC=C)c1ccncc1

atom x y z
C1 1.512 3.230 0.284
C2 2.011 2.400 1.199
C3 1.174 1.588 2.146
C4 1.508 0.123 2.066
C5 0.815 -0.828 1.437
C6 -0.440 -0.621 0.648
O7 -1.432 -1.458 1.234
C8 -2.723 -1.196 0.903
C9 -3.184 -0.305 0.023
C10 -0.192 -0.961 -0.806
C11 0.436 -0.040 -1.639
C12 0.689 -0.392 -2.958
N13 0.368 -1.577 -3.487
C14 -0.228 -2.452 -2.675
C15 -0.527 -2.198 -1.341
H16 0.445 3.376 0.181
H17 2.156 3.791 -0.376
H18 3.085 2.276 1.277
H19 0.119 1.769 1.943
H20 1.364 1.923 3.168
H21 2.426 -0.174 2.562
H22 1.176 -1.850 1.453
H23 -0.771 0.418 0.714
H24 -3.385 -1.830 1.474
H25 -2.550 0.318 -0.586
H26 -4.251 -0.220 -0.100
H27 0.733 0.932 -1.267
H28 1.174 0.310 -3.624
H29 -0.485 -3.407 -3.115
H30 -1.023 -2.944 -0.737

Bonds of each atom but hydrogen, with their lengths:
C1: C2 1.332, H16 1.082, H17 1.079
C2: C1 1.332, C3 1.502, H18 1.084
C3: C2 1.502, C4 1.505, H19 1.089, H20 1.092
C4: C3 1.505, C5 1.334, H21 1.085
C5: C4 1.334, C6 1.497, H22 1.084
C6: C5 1.497, O7 1.424, C10 1.514, H23 1.092
O7: C6 1.424, C8 1.358
C8: O7 1.358, C9 1.334, H24 1.080
C9: C8 1.334, H25 1.077, H26 1.077
C10: C6 1.514, C11 1.392, C15 1.389
C11: C10 1.392, C12 1.388, H27 1.082
C12: C11 1.388, N13 1.337, H28 1.082
N13: C12 1.337, C14 1.334
C14: N13 1.334, C15 1.390, H29 1.082
C15: C10 1.389, C14 1.390, H30 1.080

Double bonds: C1=C2, C4=C5, C8=C9
Aromatic bonds: C10:C11, C10:C15, C11:C12, C12:N13, N13:C14, C14:C15

C6 [C@H]: H23, O7, C10 anticlockwise seen from C5
C4=C5 Z: C3 and C6 on the same side

# ClC/C=C/c1cccc(Cc2ccccc2)c1

atom x y z
Cl1 1.404 -3.936 4.413
C2 1.223 -2.146 4.467
C3 0.096 -1.708 3.607
C4 0.274 -0.946 2.522
C5 -0.771 -0.456 1.617
C6 -2.117 -0.830 1.736
C7 -3.058 -0.335 0.849
C8 -2.678 0.540 -0.169
C9 -1.349 0.924 -0.307
C10 -0.922 1.876 -1.399
C11 0.240 1.359 -2.210
C12 0.108 0.185 -2.954
C13 1.174 -0.309 -3.692
C14 2.394 0.363 -3.697
C15 2.536 1.531 -2.960
C16 1.462 2.024 -2.221
C17 -0.409 0.414 0.590
H18 2.169 -1.725 4.139
H19 1.059 -1.904 5.514
H20 -0.890 -2.046 3.902
H21 1.285 -0.643 2.270
H22 -2.426 -1.516 2.511
H23 -4.092 -0.633 0.943
H24 -3.421 0.920 -0.858
H25 -0.648 2.837 -0.957
H26 -1.775 2.064 -2.054
H27 -0.835 -0.348 -2.943
H28 1.057 -1.220 -4.263
H29 3.225 -0.023 -4.270
H30 3.479 2.060 -2.957
H31 1.577 2.936 -1.647
H32 0.632 0.692 0.478

Bonds of each atom but hydrogen, with their lengths:
Cl1: C2 1.800
C2: Cl1 1.800, C3 1.484, H18 1.086, H19 1.087
C3: C2 1.484, C4 1.338, H20 1.083
C4: C3 1.338, C5 1.467, H21 1.085
C5: C4 1.467, C6 1.402, C17 1.394
C6: C5 1.402, C7 1.385, H22 1.080
C7: C6 1.385, C8 1.395, H23 1.080
C8: C7 1.395, C9 1.390, H24 1.082
C9: C8 1.390, C10 1.510, C17 1.396
C10: C9 1.510, C11 1.508, H25 1.093, H26 1.092
C11: C10 1.508, C12 1.396, C16 1.391
C12: C11 1.396, C13 1.387, H27 1.083
C13: C12 1.387, C14 1.393, H28 1.082
C14: C13 1.393, C15 1.388, H29 1.081
C15: C14 1.388, C16 1.394, H30 1.081
C16: C11 1.391, C15 1.394, H31 1.084
C17: C5 1.394, C9 1.396, H32 1.083

Double bond: C3=C4
Aromatic bonds: C5:C6, C5:C17, C6:C7, C7:C8, C8:C9, C9:C17, C11:C12, C11:C16, C12:C13, C13:C14, C14:C15, C15:C16

C3=C4 E: C2 and C5 on opposite sides

# COC[C@H](O)CP(=O)(O)O

atom x y z
C1 0.909 -0.368 2.637
O2 0.447 -0.220 1.305
C3 -0.127 1.056 1.069
C4 -1.004 1.047 -0.173
O5 -2.150 0.255 0.017
C6 -0.275 0.709 -1.484
P7 0.171 -1.025 -1.680
O8 -0.952 -1.907 -1.338
O9 0.674 -1.169 -3.175
O10 1.520 -1.230 -0.905
H11 1.329 -1.366 2.722
H12 1.676 0.373 2.869
H13 0.079 -0.261 3.337
H14 -0.765 1.320 1.916
H15 0.665 1.809 0.974
H16 -1.357 2.077 -0.268
H17 -1.946 -0.649 -0.270
H18 -0.955 0.936 -2.306
H19 0.615 1.329 -1.608
H20 0.090 -1.752 -3.668
H21 1.363 -0.965 0.024

Bonds of each atom but hydrogen, with their lengths:
C1: O2 1.418, H11 1.086, H12 1.091, H13 1.091
O2: C1 1.418, C3 1.419
C3: O2 1.419, C4 1.520, H14 1.093, H15 1.097
C4: C3 1.520, O5 1.406, C6 1.538, H16 1.093
O5: C4 1.406, H17 0.970
C6: C4 1.538, P7 1.801, H18 1.091, H19 1.092
P7: C6 1.801, O8 1.468, O9 1.584, O10 1.569
O8: P7 1.468
O9: P7 1.584, H20 0.961
O10: P7 1.569, H21 0.979

Double bond: P7=O8

C4 [C@H]: H16, O5, C6 anticlockwise seen from C3